**Bonds broken and formed (computed, gas phase, 298.15 K, bond dissociation enthalpies in kcal/mol, ±0.5 kcal/mol)**

C#CC1CCCC(Br)N1 + N (ammonia) -> NBr + C#CC1CCCCN1
Broken: Br-C in C#CC1CCCC(Br)N1 70.2, N-H in N (ammonia) 107.2
Formed: Br-N in NBr 52.1, C-H in C#CC1CCCCN1 92.7
ΔH = 177.4 - 144.8 = 32.6 kcal/mol